# Bonds broken and formed, calculated (gas phase, 298.15 K, bond dissociation enthalpies in kcal/mol, ±0.5 kcal/mol)

COCC(N)=O + OO → COCC(=O)NO + O; broken N-H in COCC(N)=O 115.4, O-O in OO 50.1; formed N-O in COCC(=O)NO 72.9, H-O in O 118.6; ΔH 165.5 - 191.5 = -26.0 kcal/mol